Calculated positions (Å), relaxed molecules. Atoms in the order of the SMILES, hydrogens last

atom  x (Å)   y (Å)   z (Å)
C1    -0.609  -1.948  3.141
P2    -1.220  -2.119  1.415
C3    0.112   -3.158  0.705
C4    -0.767  -0.487  0.793
C5    -0.009  -0.213  -0.282
C6    0.198   1.149   -0.747
N7    0.922   1.383   -1.773
C8    1.069   2.734   -2.179
C9    0.006   3.419   -2.910
O10   0.307   3.762   -1.546
H11   0.446   -1.678  3.176
H12   -1.191  -1.186  3.657
H13   -0.757  -2.892  3.664
H14   0.053   -4.147  1.160
H15   1.100   -2.736  0.890
H16   -0.036  -3.277  -0.367
H17   -1.236  0.347   1.311
H18   0.481   -0.992  -0.853
H19   -0.283  1.956   -0.192
H20   2.098   3.004   -2.377
H21   -0.931  2.895   -3.046
H22   0.249   4.182   -3.638

Bonds of each atom but hydrogen, with their lengths:
C1: P2 1.839, H11 1.090, H12 1.089, H13 1.089
P2: C1 1.839, C3 1.832, C4 1.804
C3: P2 1.832, H14 1.090, H15 1.090, H16 1.089
C4: P2 1.804, C5 1.344, H17 1.088
C5: C4 1.344, C6 1.454, H18 1.083
C6: C5 1.454, N7 1.277, H19 1.091
N7: C6 1.277, C8 1.418
C8: N7 1.418, C9 1.461, O10 1.428, H20 1.082
C9: C8 1.461, O10 1.438, H21 1.082, H22 1.082
O10: C8 1.428, C9 1.438

Double bonds: C4=C5, C6=N7

SMILES: CP(C)/C=C/C=N/[C@H]1CO1


atom  x (Å)   y (Å)   z (Å)
C1    1.813   4.448   -0.070
C2    1.560   3.015   -0.130
C3    1.354   1.827   -0.187
C4    1.098   0.425   -0.250
O5    2.052   -0.298  -0.813
C6    -0.058  -0.121  0.239
C7    -0.274  -1.538  0.157
O8    0.551   -2.309  -0.358
C9    -1.540  -2.122  0.742
C10   -2.178  -3.092  -0.218
F11   -2.668  -2.414  -1.289
F12   -3.233  -3.701  0.385
H13   1.082   4.987   -0.669
H14   2.806   4.676   -0.449
H15   1.742   4.804   0.957
H16   1.726   -1.236  -0.789
H17   -0.799  0.523   0.679
H18   -2.265  -1.352  0.998
H19   -1.271  -2.667  1.647
H20   -1.495  -3.854  -0.582

Bonds of each atom but hydrogen, with their lengths:
C1: C2 1.456, H13 1.088, H14 1.087, H15 1.089
C2: C1 1.456, C3 1.207
C3: C2 1.207, C4 1.427
C4: C3 1.427, O5 1.323, C6 1.369
O5: C4 1.323, H16 0.993
C6: C4 1.369, C7 1.436, H17 1.076
C7: C6 1.436, O8 1.241, C9 1.512
O8: C7 1.241
C9: C7 1.512, C10 1.507, H18 1.088, H19 1.090
C10: C9 1.507, F11 1.359, F12 1.359, H20 1.086
F11: C10 1.359
F12: C10 1.359

Double bonds: C4=C6, C7=O8
Triple bond: C2#C3

SMILES: CC#C/C(O)=C/C(=O)CC(F)F


atom  x (Å)   y (Å)   z (Å)
C1    -0.565  -1.964  -0.297
O2    -1.477  -0.881  -0.231
C3    -0.932  0.222   0.472
C4    0.084   0.928   -0.386
O5    -0.235  0.950   -1.706
C6    1.200   1.534   0.035
S7    1.576   1.701   1.746
H8    0.355   -1.680  -0.814
H9    -0.314  -2.315  0.706
H10   -1.057  -2.762  -0.846
H11   -0.485  -0.085  1.417
H12   -1.771  0.888   0.676
H13   -0.968  0.331   -1.819
H14   1.826   2.044   -0.681
H15   2.767   1.088   1.729

Bonds of each atom but hydrogen, with their lengths:
C1: O2 1.417, H8 1.093, H9 1.092, H10 1.086
O2: C1 1.417, C3 1.417
C3: O2 1.417, C4 1.506, H11 1.090, H12 1.090
C4: C3 1.506, O5 1.358, C6 1.338
O5: C4 1.358, H13 0.966
C6: C4 1.338, S7 1.760, H14 1.079
S7: C6 1.760, H15 1.340

Double bond: C4=C6

SMILES: COC/C(O)=C\S


atom  x (Å)   y (Å)   z (Å)
C1    -1.645  0.438   1.693
C2    -0.505  0.683   1.039
C3    0.759   -0.029  1.290
C4    0.939   -1.354  1.251
C5    -0.033  -2.384  0.770
C6    0.269   -2.738  -0.687
O7    -0.030  -1.679  -1.567
N8    -0.440  1.773   0.140
C9    0.334   1.841   -0.985
C10   0.165   3.100   -1.796
O11   1.103   0.961   -1.327
H12   -2.547  0.993   1.481
H13   -1.674  -0.319  2.460
H14   1.610   0.606   1.505
H15   1.938   -1.716  1.470
H16   0.049   -3.286  1.380
H17   -1.058  -2.027  0.826
H18   1.315   -3.050  -0.784
H19   -0.356  -3.574  -0.995
H20   0.531   -0.917  -1.365
H21   -1.131  2.492   0.259
H22   -0.388  3.878   -1.276
H23   -0.358  2.844   -2.716
H24   1.150   3.470   -2.066

Bonds of each atom but hydrogen, with their lengths:
C1: C2 1.337, H12 1.080, H13 1.078
C2: C1 1.337, C3 1.472, N8 1.414
C3: C2 1.472, C4 1.338, H14 1.083
C4: C3 1.338, C5 1.496, H15 1.085
C5: C4 1.496, C6 1.529, H16 1.092, H17 1.087
C6: C5 1.529, O7 1.409, H18 1.096, H19 1.088
O7: C6 1.409, H20 0.968
N8: C2 1.414, C9 1.367, H21 1.004
C9: N8 1.367, C10 1.507, O11 1.218
C10: C9 1.507, H22 1.087, H23 1.089, H24 1.086
O11: C9 1.218

Double bonds: C1=C2, C3=C4, C9=O11

SMILES: C=C(/C=C\CCO)NC(C)=O


atom  x (Å)   y (Å)   z (Å)
C1    3.002   1.974   1.875
C2    1.834   1.804   1.632
C3    0.419   1.594   1.315
C4    0.186   1.410   -0.166
C5    0.477   2.619   -1.003
C6    -0.251  0.267   -0.711
C7    -0.560  -1.021  -0.039
C8    0.050   -2.321  -0.627
C9    -1.270  -3.043  -0.285
C10   -1.955  -1.661  -0.270
H11   4.030   2.121   2.093
H12   -0.144  2.468   1.655
H13   0.052   0.742   1.884
H14   1.516   2.930   -0.880
H15   -0.148  3.461   -0.695
H16   0.295   2.422   -2.057
H17   -0.397  0.260   -1.788
H18   -0.355  -0.988  1.030
H19   0.175   -2.222  -1.705
H20   0.977   -2.687  -0.192
H21   -1.233  -3.475  0.714
H22   -1.640  -3.791  -0.983
H23   -2.732  -1.467  0.467
H24   -2.328  -1.400  -1.261

Bonds of each atom but hydrogen, with their lengths:
C1: C2 1.205, H11 1.061
C2: C1 1.205, C3 1.465
C3: C2 1.465, C4 1.510, H12 1.094, H13 1.088
C4: C3 1.510, C5 1.499, C6 1.340
C5: C4 1.499, H14 1.091, H15 1.093, H16 1.088
C6: C4 1.340, C7 1.485, H17 1.087
C7: C6 1.485, C8 1.552, C10 1.552, H18 1.089
C8: C7 1.552, C9 1.543, H19 1.090, H20 1.087
C9: C8 1.543, C10 1.543, H21 1.089, H22 1.088
C10: C7 1.552, C9 1.543, H23 1.088, H24 1.091

Double bond: C4=C6
Triple bond: C1#C2

SMILES: C#CC/C(C)=C\C1CCC1


atom  x (Å)   y (Å)   z (Å)
C1    -0.149  -1.599  0.864
N2    0.461   -0.329  0.489
C3    1.563   -0.507  -0.456
N4    -0.510  0.584   0.037
C5    -1.191  0.424   -1.193
Cl6   -0.310  1.098   -2.630
C7    -0.598  1.811   0.700
O8    -1.342  2.681   0.343
O9    0.200   1.891   1.765
H10   -0.935  -1.416  1.592
H11   0.618   -2.227  1.313
H12   -0.567  -2.134  0.005
H13   1.982   0.462   -0.709
H14   2.322   -1.115  0.032
H15   1.247   -1.007  -1.376
H16   -1.346  -0.627  -1.408
H17   -2.126  0.967   -1.153
H18   0.682   1.042   1.786

Bonds of each atom but hydrogen, with their lengths:
C1: N2 1.458, H10 1.087, H11 1.088, H12 1.095
N2: C1 1.458, C3 1.463, N4 1.407
C3: N2 1.463, H13 1.086, H14 1.088, H15 1.094
N4: N2 1.407, C5 1.415, C7 1.397
C5: N4 1.415, Cl6 1.815, H16 1.084, H17 1.082
Cl6: C5 1.815
C7: N4 1.397, O8 1.199, O9 1.333
O8: C7 1.199
O9: C7 1.333, H18 0.977

Double bond: C7=O8

SMILES: CN(C)N(CCl)C(=O)O